# Electron affinities of radicals, computed (gas phase, 298.15 K, from a machine-learned potential, ±1.9 kJ/mol)

{"radical": "CC[C](N)C(=O)NC", "anion": "CC[C-](N)C(=O)NC", "electron_affinity_kj_per_mol": 86.1}
{"radical": "CCC([NH])C(=O)NC", "anion": "CCC([NH-])C(=O)NC", "electron_affinity_kj_per_mol": 149.0}
{"radical": "CCC(N)C(=O)[N]C", "anion": "CCC(N)C(=O)[N-]C", "electron_affinity_kj_per_mol": 271.6}
{"radical": "CS[CH]C(=O)N(C)CN", "anion": "CS[CH-]C(=O)N(C)CN", "electron_affinity_kj_per_mol": 168.3}
{"radical": "CSCC(=O)N(C)C[NH]", "anion": "CSCC(=O)N(C)C[NH-]", "electron_affinity_kj_per_mol": 155.2}